Calculated electron affinities of radicals (isolated molecules, 298.15 K, ±0.03 eV)

radical,anion,electron affinity (eV)
[CH2]S(=O)(=O)c1cccc(C(=O)CF)c1,[CH2-]S(=O)(=O)c1cccc(C(=O)CF)c1,2.734
CS(=O)(=O)c1cccc(C(=O)[CH]F)c1,CS(=O)(=O)c1cccc(C(=O)[CH-]F)c1,2.459
CN=N[CH]C=O,CN=N[CH-]C=O,2.473
O=C[CH]C(=O)Cc1ccccc1,O=C[CH-]C(=O)Cc1ccccc1,3.004
O=CCC(=O)[CH]c1ccccc1,O=CCC(=O)[CH-]c1ccccc1,2.481
COCN(C)C(=O)[CH]c1ccncc1,COCN(C)C(=O)[CH-]c1ccncc1,2.469
Cc1ccc2c(c1)[N]C(C(C)(C)C)=N2,Cc1ccc2nc(C(C)(C)C)[n-]c2c1,3.042
CS[C]1CC(Cc2ccccc2)CCC1=O,CS[C-]1CC(Cc2ccccc2)CCC1=O,1.779
CSC1CC(Cc2ccccc2)C[CH]C1=O,CSC1CC(Cc2ccccc2)C[CH-]C1=O,1.878
[CH2]C(=O)NCc1ccc(N)cc1,[CH2-]C(=O)NCc1ccc(N)cc1,1.650
CC(=O)[N]Cc1ccc(N)cc1,CC(=O)[N-]Cc1ccc(N)cc1,2.751
CC(=O)NCc1ccc([NH])cc1,CC(=O)NCc1ccc([NH-])cc1,1.922
[CH2]S(=O)(=O)c1ccc(C=O)nn1,[CH2-]S(=O)(=O)c1ccc(C=O)nn1,2.906
[CH2]C(=O)CNS(=O)(=O)Cc1ccccc1,[CH2-]C(=O)CNS(=O)(=O)Cc1ccccc1,2.694
CC(=O)[CH]NS(=O)(=O)Cc1ccccc1,CC(=O)[CH-]NS(=O)(=O)Cc1ccccc1,2.310
CC(=O)C[N]S(=O)(=O)Cc1ccccc1,CC(=O)C[N-]S(=O)(=O)Cc1ccccc1,3.367
CC(=O)CNS(=O)(=O)[CH]c1ccccc1,CC(=O)CNS(=O)(=O)[CH-]c1ccccc1,2.376